# Tautomers (calculated, isolated molecules, 298.15 K, ±0.014 eV)

| tautomer A | tautomer B | ΔH (A to B) (eV) | ΔG (A to B) (eV) |
| --- | --- | --- | --- |
| CCC(O)=NCS | CCC(=O)NCS | -0.608 | -0.617 |
| CC=C(O)NCS | CCC(=O)NCS | -1.071 | -1.057 |